**Wheel of single atoms of S, S27, computed**

Start (Å):
S 6.02 0.10 0.10
S 5.39 2.07 -0.10
S 4.58 3.73 -0.06
S 3.13 5.24 0.12
S 0.95 5.70 0.02
S -0.96 5.79 -0.17
S -3.05 5.21 -0.05
S -4.47 3.79 0.09
S -5.54 2.06 0.00
S -6.07 -0.12 -0.10
S -5.57 -2.06 0.04
S -4.64 -3.79 0.06
S -3.11 -5.27 0.09
S -1.01 -5.79 0.01
S 0.91 -5.62 0.14
S 3.06 -5.20 -0.00
S 4.43 -3.76 -0.08
S 5.41 -2.01 0.00
S -3.92 0.03 -0.04
S -2.09 -0.01 0.00
S -0.10 0.06 0.01
S 2.03 0.02 0.11
S 4.01 -0.04 0.06
S -0.11 -3.99 -0.03
S -0.02 -2.11 0.03
S 0.06 1.92 0.08
S -0.07 4.00 0.02

Relaxed: S7, S5, 3 S4 and S3
Energy released: 2600 kJ/mol, ±2%

Heated to 2200 K, 1.5 ps at each temperature: S13, S7, S3 and 2 S2